**Bond dissociation enthalpies, computed (isolated molecules, 298.15 K, ±0.5 kcal/mol)**

N#Cc1nnn[nH]1:

bond: radicals formed; bond dissociation enthalpy (kcal/mol)
N-H: N#CC1=NN=N[N]1 + [H] (hydrogen atom); 110.5
C-C: [C]#N + [c]1nnn[nH]1; 133.6

N#Cc1nnncc1F:

C-H: N#Cc1nnn[c]c1F + [H] (hydrogen atom); 109.1
C-C: [C]#N + Fc1[c]nnnc1; 120.8
C-F: N#Cc1[c]cnnn1 + [F] (fluorine atom); 121.8

N#Cc1nnncc1N:

N-H: N#Cc1nnncc1[NH] + [H] (hydrogen atom); 99.8
C-H: N#Cc1nnn[c]c1N + [H] (hydrogen atom); 105.9
C-N: N#Cc1[c]cnnn1 + [NH2] (amino radical); 110.6
C-C: [C]#N + Nc1[c]nnnc1; 123.9